Calculated conformers (gas phase, atoms numbered as in the SMILES, hydrogens last, machine-learned potential, ±0.004 eV)

C=C/C=C(/CC(=O)O)C(=O)c1ccco1:

| conformer | shape | ΔE (eV) |
| --- | --- | --- |
| 1 | C1-C2-C3-C4 -180°; C3-C4-C5-C6 -84°; C4-C5-C6-O7 121°; C5-C6-O8-H22 3°; C3-C4-C9-O10 135°; hydrogen bond O8-H···O10 1.77 Å | 0.000 |
| 2 | C1-C2-C3-C4 -180°; C3-C4-C5-C6 -126°; C4-C5-C6-O7 -5°; C5-C6-O8-H22 179°; C3-C4-C9-O10 -129° | 0.013 |
| 3 | C1-C2-C3-C4 -179°; C3-C4-C5-C6 84°; C4-C5-C6-O7 -124°; C5-C6-O8-H22 -3°; C3-C4-C9-O10 -131°; hydrogen bond O8-H···O10 1.77 Å | 0.016 |
| 4 | C1-C2-C3-C4 179°; C3-C4-C5-C6 118°; C4-C5-C6-O7 -2°; C5-C6-O8-H22 -180°; C3-C4-C9-O10 127° | 0.026 |
| 5 | C1-C2-C3-C4 180°; C3-C4-C5-C6 134°; C4-C5-C6-O7 1°; C5-C6-O8-H22 180°; C3-C4-C9-O10 -34° | 0.059 |

C/N=C(\CC(N)=O)OC:

| conformer | shape | ΔE (eV) |
| --- | --- | --- |
| 1 | N2-C3-C4-C5 93°; C3-C4-C5-N6 56°; C4-C5-N6-H15 -9°; N2-C3-O8-C9 -1° | 0.000 |
| 2 | N2-C3-C4-C5 84°; C3-C4-C5-N6 -7°; C4-C5-N6-H15 2°; N2-C3-O8-C9 1° | 0.057 |
| 3 | N2-C3-C4-C5 -83°; C3-C4-C5-N6 -145°; C4-C5-N6-H15 177°; N2-C3-O8-C9 3° | 0.089 |

19
C/N=C(\CC(N)=O)OC conformer 1, 0.000 eV
C -1.1122 -1.3933 1.5722
N 0.1481 -0.7341 1.2641
C 0.3834 -0.4010 0.0701
C -0.4687 -0.5964 -1.1546
C -1.3477 0.6146 -1.4441
N -0.6709 1.7831 -1.5709
O -2.5519 0.5222 -1.5701
O 1.5282 0.2551 -0.2555
C 2.3938 0.5505 0.8412
H -1.0176 -2.4708 1.4296
H -1.9503 -1.0336 0.9736
H -1.3419 -1.2201 2.6199
H -1.1254 -1.4515 -1.0425
H 0.1903 -0.7603 -2.0065
H 0.3067 1.8290 -1.3476
H -1.2006 2.6266 -1.6891
H 1.8836 1.1753 1.5708
H 2.7117 -0.3661 1.3309
H 3.2414 1.0708 0.4084

19
C/N=C(\CC(N)=O)OC conformer 2, 0.057 eV
C 0.6961 -0.6589 1.9125
N -0.4584 -0.0985 1.2242
C -0.2548 0.5673 0.1646
C 1.0450 0.8171 -0.5394
C 1.4933 -0.2851 -1.4959
N 0.7622 -1.4259 -1.4929
O 2.4691 -0.1287 -2.2002
O -1.2800 1.1215 -0.5133
C -2.5734 0.9180 0.0523
H 1.2925 0.1271 2.3797
H 1.3480 -1.2346 1.2519
H 0.3434 -1.3192 2.6993
H 1.8508 0.9463 0.1813
H 0.9762 1.7265 -1.1303
H -0.0523 -1.5347 -0.9186
H 1.0288 -2.1577 -2.1251
H -3.2611 1.4316 -0.6103
H -2.8061 -0.1435 0.1036
H -2.6193 1.3314 1.0569

19
C/N=C(\CC(N)=O)OC conformer 3, 0.089 eV
C 1.0178 -2.0384 0.5424
N 1.0474 -1.0373 -0.5019
C 0.5642 0.1101 -0.3056
C -0.0631 0.6929 0.9318
C -1.5304 0.3074 1.0420
N -2.3338 1.2655 1.5772
O -1.9388 -0.7923 0.7337
O 0.5391 1.0355 -1.2952
C 1.0373 0.5908 -2.5544
H 0.7127 -1.6700 1.5238
H 2.0059 -2.4878 0.6246
H 0.3159 -2.8192 0.2554
H 0.0602 1.7732 0.9085
H 0.4341 0.3141 1.8241
H -3.3175 1.0713 1.6268
H -2.0227 2.2121 1.6713
H 0.4689 -0.2674 -2.9056
H 0.9193 1.4346 -3.2257
H 2.0836 0.3050 -2.4731

CN1CN[C@@H](P(C)C)[C@@H](O)[C@@H]1/C=N\c1ccno1:

| conformer | shape | ΔE (eV) |
| --- | --- | --- |
| 1 | N4-C5-P6-C7 177°; C5-C9-O10-H33 81°; C9-C11-C12-N13 94°; C12-N13-C14-C15 155°; C1 on N2 equatorial; P6 on C5 equatorial; O10 on C9 axial; C12 on C11 axial | 0.000 |
| 2 | N4-C5-P6-C7 177°; C5-C9-O10-H33 81°; C9-C11-C12-N13 62°; C12-N13-C14-C15 -151°; C1 on N2 equatorial; P6 on C5 equatorial; O10 on C9 axial; C12 on C11 axial | 0.003 |
| 3 | N4-C5-P6-C7 -85°; C5-C9-O10-H33 32°; C9-C11-C12-N13 58°; C12-N13-C14-C15 72°; C1 on N2 axial; P6 on C5 equatorial; O10 on C9 axial; C12 on C11 axial | 0.117 |
| 4 | N4-C5-P6-C7 176°; C5-C9-O10-H33 50°; C9-C11-C12-N13 98°; C12-N13-C14-C15 140°; C1 on N2 equatorial; P6 on C5 equatorial; O10 on C9 axial; C12 on C11 axial | 0.125 |

CN1CN[C@@H](P(C)C)[C@H](O)[C@@H]1/C=N\c1ccno1:

| conformer | shape | ΔE (eV) |
| --- | --- | --- |
| 1 | N4-C5-P6-C7 93°; C5-C9-O10-H33 -168°; C9-C11-C12-N13 112°; C12-N13-C14-C15 134°; C1 on N2 equatorial; P6 on C5 equatorial; O10 on C9 equatorial; C12 on C11 axial | 0.000 |
| 2 | N4-C5-P6-C7 -177°; C5-C9-O10-H33 -90°; C9-C11-C12-N13 95°; C12-N13-C14-C15 135°; hydrogen bond O10-H···N2 2.23 Å | 0.055 |
| 3 | N4-C5-P6-C7 -165°; C5-C9-O10-H33 -89°; C9-C11-C12-N13 111°; C12-N13-C14-C15 -124°; hydrogen bond O10-H···N2 2.20 Å | 0.099 |
| 4 | N4-C5-P6-C7 79°; C5-C9-O10-H33 -75°; C9-C11-C12-N13 111°; C12-N13-C14-C15 129° | 0.113 |
| 5 | N4-C5-P6-C7 -46°; C5-C9-O10-H33 -87°; C9-C11-C12-N13 105°; C12-N13-C14-C15 -126°; hydrogen bond O10-H···N2 2.20 Å | 0.115 |

O=CCOC(=O)Cc1cccs1:

| conformer | shape | ΔE (eV) |
| --- | --- | --- |
| 1 | O1-C2-C3-O4 0°; C2-C3-O4-C5 -76°; C3-O4-C5-O6 -4°; O4-C5-C7-C8 74°; C5-C7-C8-C9 93° | 0.000 |
| 2 | O1-C2-C3-O4 0°; C2-C3-O4-C5 76°; C3-O4-C5-O6 5°; O4-C5-C7-C8 -64°; C5-C7-C8-C9 101° | 0.005 |
| 3 | O1-C2-C3-O4 0°; C2-C3-O4-C5 74°; C3-O4-C5-O6 8°; O4-C5-C7-C8 -163°; C5-C7-C8-C9 -88° | 0.007 |
| 4 | O1-C2-C3-O4 1°; C2-C3-O4-C5 75°; C3-O4-C5-O6 2°; O4-C5-C7-C8 69°; C5-C7-C8-C9 21° | 0.013 |
| 5 | O1-C2-C3-O4 1°; C2-C3-O4-C5 74°; C3-O4-C5-O6 7°; O4-C5-C7-C8 80°; C5-C7-C8-C9 -107° | 0.024 |

O/N=C/[C@@]1(C(F)(F)F)CNC[C@@H]([C@H](O)c2ccccc2)C1:

| conformer | shape | ΔE (eV) |
| --- | --- | --- |
| 1 | H22-O1-N2-C3 176°; N2-C3-C4-C5 60°; C3-C4-C5-F6 54°; C11-C12-C13-O14 -56°; C12-C13-O14-H31 -170°; C3 on C4 axial; C5 on C4 equatorial; C13 on C12 axial | 0.000 |
| 2 | H22-O1-N2-C3 -179°; N2-C3-C4-C5 -120°; C3-C4-C5-F6 60°; C11-C12-C13-O14 -173°; C12-C13-O14-H31 -178°; C3 on C4 equatorial; C5 on C4 axial; C13 on C12 equatorial | 0.000 |
| 3 | H22-O1-N2-C3 179°; N2-C3-C4-C5 123°; C3-C4-C5-F6 54°; C11-C12-C13-O14 -173°; C12-C13-O14-H31 53°; C3 on C4 equatorial; C5 on C4 axial; C13 on C12 equatorial | 0.043 |
| 4 | H22-O1-N2-C3 180°; N2-C3-C4-C5 3°; C3-C4-C5-F6 59°; C11-C12-C13-O14 -173°; C12-C13-O14-H31 180°; C3 on C4 equatorial; C5 on C4 axial; C13 on C12 equatorial | 0.083 |
| 5 | H22-O1-N2-C3 -179°; N2-C3-C4-C5 -13°; C3-C4-C5-F6 -54°; C11-C12-C13-O14 -59°; C12-C13-O14-H31 -172°; C3 on C4 equatorial; C5 on C4 axial; C13 on C12 equatorial | 0.116 |